Heats of reaction (calculated, gas phase, 298.15 K, ±3 kJ/mol)

reaction: type; ΔH (kJ/mol); ΔG (kJ/mol)
Cn1ncc(NO)n1 + ClCl (chlorine) = ONc1cnn(CCl)n1 + Cl (hydrogen chloride): chlorination of a saturated carbon; -111; -107
Cn1ncc(NO)n1 + O[N+](=O)[O-] (nitric acid) = Cn1nc(NO)c([N+](=O)[O-])n1 + O (water): nitration of the aromatic ring with nitric acid; -108; -101